Calculated positions (Å), relaxed molecules. Atoms in the order of the SMILES, hydrogens last

34
C13H18FNO
C 0.85 1.85 2.20
O -0.11 1.52 1.20
C 0.33 1.10 -0.02
C 1.79 0.82 -0.23
C 2.23 -0.47 0.42
C 1.43 -1.62 0.33
C 1.84 -2.82 0.90
C 3.05 -2.86 1.56
F 3.45 -4.01 2.12
C 3.87 -1.75 1.67
C 3.44 -0.55 1.09
N -0.50 0.90 -0.96
C -1.91 1.14 -0.68
C -2.77 0.72 -1.87
C -4.22 1.11 -1.62
C -2.63 -0.77 -2.13
H 1.51 1.02 2.42
H 0.27 2.09 3.09
H 1.43 2.73 1.91
H 1.92 0.76 -1.31
H 2.40 1.64 0.14
H 0.49 -1.56 -0.19
H 1.23 -3.71 0.84
H 4.81 -1.82 2.19
H 4.07 0.32 1.17
H -2.23 0.59 0.21
H -2.07 2.20 -0.46
H -2.40 1.26 -2.74
H -4.85 0.82 -2.47
H -4.60 0.61 -0.73
H -4.33 2.18 -1.47
H -3.21 -1.07 -3.01
H -3.01 -1.34 -1.28
H -1.59 -1.04 -2.29

Bonds of each atom but hydrogen, with their lengths:
C1: O2 1.42, H17 1.08, H18 1.09, H19 1.09
O2: C1 1.42, C3 1.36
C3: O2 1.36, C4 1.50, N12 1.27
C4: C3 1.50, C5 1.51, H20 1.09, H21 1.09
C5: C4 1.51, C6 1.40, C11 1.39
C6: C5 1.40, C7 1.39, H22 1.08
C7: C6 1.39, C8 1.38, H23 1.08
C8: C7 1.38, F9 1.34, C10 1.38
F9: C8 1.34
C10: C8 1.38, C11 1.40, H24 1.08
C11: C5 1.39, C10 1.40, H25 1.08
N12: C3 1.27, C13 1.46
C13: N12 1.46, C14 1.53, H26 1.09, H27 1.09
C14: C13 1.53, C15 1.52, C16 1.52, H28 1.09
C15: C14 1.52, H29 1.10, H30 1.09, H31 1.09
C16: C14 1.52, H32 1.10, H33 1.09, H34 1.09

Double bond: C3=N12
Aromatic bonds: C5:C6, C5:C11, C6:C7, C7:C8, C8:C10, C10:C11

SMILES: CO/C(Cc1ccc(F)cc1)=N\CC(C)C


15
C4H9ClO
C 1.12 0.60 -1.57
C 1.38 0.26 -0.10
C 0.19 -0.44 0.51
Cl 0.63 -0.97 2.21
O -0.89 0.41 0.53
C -2.11 -0.22 0.88
H 0.26 1.26 -1.67
H 1.99 1.10 -2.00
H 0.94 -0.30 -2.15
H 2.24 -0.39 0.00
H 1.57 1.17 0.48
H -0.05 -1.38 0.00
H -2.08 -0.57 1.91
H -2.31 -1.06 0.21
H -2.89 0.53 0.76

Bonds of each atom but hydrogen, with their lengths:
C1: C2 1.53, H7 1.09, H8 1.09, H9 1.09
C2: C1 1.53, C3 1.51, H10 1.08, H11 1.10
C3: C2 1.51, Cl4 1.83, O5 1.37, H12 1.10
Cl4: C3 1.83
O5: C3 1.37, C6 1.42
C6: O5 1.42, H13 1.09, H14 1.09, H15 1.09

SMILES: CC[C@@H](Cl)OC